## Geometry (computed, isolated molecules, Å, at the energy minimum)

37
C9H18ClNO6S2
H 3.62 -0.04 -0.58
H -3.57 2.45 1.99
O 1.84 0.76 1.10
O -2.90 -0.85 2.02
H 1.60 -0.89 -0.71
H 0.40 -1.22 2.19
O -1.91 -2.95 2.01
H -2.04 -3.03 1.06
C 1.79 -0.21 -2.75
H 4.93 0.64 -1.52
H -4.40 1.21 2.98
C -4.43 1.78 2.06
O 0.32 2.69 0.63
H 0.14 -1.10 -1.68
H -5.34 2.37 2.03
O 4.39 -1.32 -1.93
H 2.77 1.62 -2.17
H 3.52 0.79 -3.51
C 3.04 0.63 -2.54
H -0.71 0.97 2.48
H 4.88 -1.30 -2.75
C -1.71 -1.62 2.31
C 0.98 -0.44 -1.48
C 4.04 0.01 -1.58
H -1.62 -1.56 3.39
C -0.50 -1.01 1.61
Cl -2.79 -1.25 -0.61
H 1.15 0.26 -3.50
C -0.70 0.48 1.50
H -0.39 -1.45 0.63
N 0.48 0.83 -0.95
S 0.62 1.30 0.58
O -1.90 0.81 0.80
H -0.28 1.28 -1.43
S -4.49 0.69 0.63
H 2.07 -1.19 -3.14
C -2.91 -0.12 0.87
SMILES: CS[C@]1(Cl)O[C@@H](O)C[C@@H](S(=O)(=O)NCCCCO)O1

45
C14H24ClFN4S
H -1.37 -2.49 2.48
H -0.98 3.22 -2.57
C 2.16 -0.77 1.42
Cl -3.88 -3.93 -0.49
H 0.01 -2.28 3.59
C -0.91 1.14 -2.06
H 0.78 1.92 0.75
N -1.45 -1.03 -0.97
H 1.78 1.61 2.94
C -2.69 -2.77 -0.86
H -2.42 -0.08 -3.07
H -0.01 1.38 -4.00
H -3.09 1.12 -1.95
H 3.49 1.19 3.01
H -1.55 -1.53 3.97
N -1.73 -3.00 -1.78
C 2.70 1.57 2.37
H -1.55 2.89 -0.94
C -2.54 -1.51 -0.33
C -0.80 0.26 -0.78
C 1.42 1.22 0.20
H -3.07 -0.96 0.42
H 2.96 2.59 2.07
C 0.61 -0.00 -0.24
H 3.49 0.70 0.60
H 0.12 -0.27 -3.37
H 2.67 -1.41 0.69
H 2.41 -2.23 2.81
N 2.55 -1.23 2.73
H 1.16 1.02 -2.74
H 1.16 -0.56 -1.00
H -1.39 0.75 -0.00
C -2.30 0.93 -2.68
F 0.38 -2.20 0.76
C -0.87 -1.81 3.16
C 2.54 0.70 1.13
H 0.18 2.88 -1.30
H 1.83 1.77 -0.65
N -0.97 -1.93 -1.83
C -0.80 2.62 -1.69
H 2.00 -0.78 3.45
S -0.46 -0.27 2.32
C 0.68 -0.88 1.02
H -2.43 1.63 -3.51
C 0.16 0.79 -3.10
SMILES: CS[C@]1(F)[C@H](N)[C@H](C)C[C@@H]1[C@H](n1cc(Cl)nn1)C(C)(C)C

45
C14H24ClFN4S
C -0.70 -1.64 -0.24
H 1.72 1.42 -3.57
H -2.20 1.15 -2.51
H -1.54 -1.91 0.41
C 0.50 -1.57 2.73
N 0.91 1.68 0.84
H -1.29 0.42 0.07
H -1.44 1.28 2.57
H -0.69 -0.57 -3.43
H 0.37 -1.76 3.79
N -2.29 0.18 -2.22
S 1.72 -0.30 -1.89
C 1.14 0.72 3.40
C 0.63 0.25 0.98
H 0.96 0.40 4.42
H 1.29 -0.17 -4.27
H -2.99 -0.24 -2.81
H 2.99 1.72 0.36
H 2.97 0.18 -3.82
C 1.79 3.61 0.55
H -0.18 -2.22 2.19
C -0.37 -0.14 -0.10
C -1.04 -1.89 -1.73
C 1.93 0.35 -3.56
H 2.20 0.55 3.17
C 2.09 2.27 0.55
C -1.22 0.24 2.76
H -1.42 0.02 3.81
H -2.28 -3.64 -1.47
Cl 2.83 4.92 0.24
C -2.34 -2.65 -1.93
C 0.24 -0.09 2.45
H 0.94 1.79 3.33
H -3.18 -2.13 -1.48
H -0.23 -2.47 -2.17
C 0.03 0.23 -1.54
N -0.05 2.60 1.00
C -1.01 -0.51 -2.39
H 1.53 -1.85 2.47
N 0.48 3.78 0.82
H 1.59 -0.23 0.79
H 0.15 -2.25 0.05
H -1.90 -0.38 2.16
H -2.56 -2.80 -2.99
F -0.06 1.60 -1.78
SMILES: CS[C@]1(F)[C@H]([C@@H](n2cc(Cl)nn2)C(C)(C)C)C[C@@H](C)[C@H]1N

26
C7H10F5NO2S
C 0.84 1.75 -1.23
C -0.62 1.76 -0.85
S -2.60 0.74 0.70
H 1.78 -0.39 1.82
F -0.59 -2.97 0.25
H 0.76 -0.17 -2.17
O 1.27 -1.84 -0.25
C 1.08 -0.41 -0.06
H -3.56 -0.39 2.52
F -0.29 1.68 1.47
H 2.38 0.28 -1.60
C 1.32 0.32 -1.37
H -2.05 -1.19 2.03
H -1.20 1.30 -1.65
C -0.84 0.97 0.42
C -2.52 -0.23 2.21
N 1.99 0.03 0.92
H -0.98 2.77 -0.70
H -2.00 0.32 2.99
O -0.24 -0.30 0.41
C 0.28 -2.63 -0.70
F 0.98 2.39 -2.46
F -0.41 -2.10 -1.71
H 1.44 2.29 -0.51
H 2.94 -0.20 0.66
F 0.84 -3.75 -1.14
SMILES: CS[C@]1(F)C[C@H](F)C[C@](N)(OC(F)(F)F)O1